A relaxed molecule, calculated positions (Å). Atoms in no particular order

C1: at (0.413, 1.529, -0.895)
H2: at (1.288, 3.600, 1.651)
H3: at (-1.614, 1.685, -1.544)
H4: at (-2.052, -5.265, 0.986)
C5: at (-1.255, -2.166, 0.635)
C6: at (-0.746, -0.950, 0.093)
H7: at (1.806, 0.471, -2.134)
C8: at (-1.300, -0.328, -0.957)
H9: at (-0.589, 0.775, -2.623)
H10: at (3.552, 2.932, 0.905)
C11: at (-2.159, -4.443, 1.692)
C12: at (1.694, 1.158, -1.305)
C13: at (2.820, 1.660, -0.663)
C14: at (0.284, 2.412, 0.176)
C15: at (1.407, 2.915, 0.823)
H16: at (-2.174, -0.769, -1.421)
H17: at (3.805, 1.364, -0.995)
C18: at (-1.661, -3.199, 1.118)
H19: at (-0.706, 2.704, 0.505)
C20: at (2.679, 2.540, 0.406)
H21: at (0.129, -0.527, 0.569)
H22: at (-1.607, -4.698, 2.595)
H23: at (-3.212, -4.355, 1.951)
C24: at (-0.801, 0.953, -1.565)

SMILES: CC#C/C=C/Cc1ccccc1